# Computed reaction enthalpies from bond strengths (gas phase, 298.15 K, bond dissociation enthalpies in kcal/mol, ±0.5 kcal/mol)

O=C(CCO)OCBr + methane, C -> COC(=O)CCO + bromomethane, CBr
Broken: O-C in O=C(CCO)OCBr 88.2, C-H in methane, C 104.7
Formed: O-C in COC(=O)CCO 89.4, C-H in bromomethane, CBr 100.6
ΔH = 192.9 - 190.0 = 2.9 kcal/mol